Reaction enthalpies from bond strengths (computed, isolated molecules, 298.15 K, bond dissociation enthalpies in kJ/mol, ±2 kJ/mol):

FC(F)(F)OCCC(Cl)C1CCC1 + hydrogen, [H][H] → chloromethylcyclobutane, ClCC1CCC1 + CCOC(F)(F)F; broken C-C in FC(F)(F)OCCC(Cl)C1CCC1 371, H-H in hydrogen, [H][H] 435; formed C-H in chloromethylcyclobutane, ClCC1CCC1 403, C-H in CCOC(F)(F)F 432; ΔH 806 - 835 = -29 kJ/mol

CC(O)(C#N)OC(F)(F)F + hydrogen, [H][H] → CC(C#N)OC(F)(F)F + water, O; broken C-O in CC(O)(C#N)OC(F)(F)F 374, H-H in hydrogen, [H][H] 435; formed C-H in CC(C#N)OC(F)(F)F 379, O-H in water, O 496; ΔH 809 - 875 = -66 kJ/mol